## Computed bond lengths and angles (isolated molecules, atoms numbered as in the SMILES, hydrogens last)

### Cc1ccc(CN(C)/C=C/[S@](C)=O)cc1

bond: length (Å)
C1-C2: 1.502
C2:C3: 1.397
C3:C4: 1.387
C4:C5: 1.397
C5-C6: 1.510
C6-N7: 1.457
N7-C8: 1.445
N7-C9: 1.365
C9=C10: 1.346
C10-S11: 1.764
S11-C12: 1.799
S11=O13: 1.486
C5:C14: 1.390
C14:C15: 1.393
C15:C2: 1.392

angle: value (degrees)
C1-C2-C3: 120.7
C1-C2-C15: 121.2
C3-C2-C15: 118.2
C2-C3-C4: 121.1
C3-C4-C5: 120.5
C4-C5-C6: 120.5
C4-C5-C14: 118.5
C6-C5-C14: 120.9
C5-C6-N7: 113.4
C6-N7-C8: 116.0
C6-N7-C9: 117.5
C8-N7-C9: 117.9
N7-C9-C10: 127.1
C9-C10-S11: 117.4

### Cc1ccc(CN(C)/C=C\[S@](C)=O)cc1

bond: length (Å)
C1-C2: 1.503
C2:C3: 1.395
C3:C4: 1.389
C4:C5: 1.394
C5-C6: 1.515
C6-N7: 1.449
N7-C8: 1.449
N7-C9: 1.356
C9=C10: 1.356
C10-S11: 1.763
S11-C12: 1.795
S11=O13: 1.491
C5:C14: 1.393
C14:C15: 1.392
C15:C2: 1.393

angle: value (degrees)
C1-C2-C3: 120.8
C1-C2-C15: 121.1
C3-C2-C15: 118.1
C2-C3-C4: 120.8
C3-C4-C5: 120.7
C4-C5-C6: 119.5
C4-C5-C14: 118.8
C6-C5-C14: 121.7
C5-C6-N7: 114.0
C6-N7-C8: 116.8
C6-N7-C9: 118.4
C8-N7-C9: 121.9
N7-C9-C10: 130.8
C9-C10-S11: 124.7

### CC[C@H]1CCCOCC1

bond: length (Å)
C1-C2: 1.523
C2-C3: 1.529
C3-C4: 1.531
C4-C5: 1.528
C5-C6: 1.526
C6-O7: 1.414
O7-C8: 1.416
C8-C9: 1.519
C9-C3: 1.527

angle: value (degrees)
C1-C2-C3: 114.4
C2-C3-C4: 110.0
C2-C3-C9: 110.9
C4-C3-C9: 113.4
C3-C4-C5: 113.5
C4-C5-C6: 113.9
C5-C6-O7: 114.5
C6-O7-C8: 114.9
O7-C8-C9: 111.2
C8-C9-C3: 115.8

### C=CCC/C(=N/CCF)OC

bond: length (Å)
C1=C2: 1.333
C2-C3: 1.498
C3-C4: 1.517
C4-C5: 1.501
C5=N6: 1.265
N6-C7: 1.453
C7-C8: 1.509
C8-F9: 1.389
C5-O10: 1.362
O10-C11: 1.422

angle: value (degrees)
C1-C2-C3: 126.7
C2-C3-C4: 114.1
C3-C4-C5: 112.9
C4-C5-N6: 121.8
C4-C5-O10: 118.4
N6-C5-O10: 119.8
C5-N6-C7: 117.4
N6-C7-C8: 107.5
C7-C8-F9: 109.5
C5-O10-C11: 119.7

### CP(C)[C@H]1N[C@H]1c1ccccc1

bond: length (Å)
C1-P2: 1.838
P2-C3: 1.839
P2-C4: 1.826
C4-N5: 1.476
N5-C6: 1.462
C6-C7: 1.487
C7:C8: 1.393
C8:C9: 1.390
C9:C10: 1.391
C10:C11: 1.391
C11:C12: 1.390
C6-C4: 1.495
C12:C7: 1.395

angle: value (degrees)
C1-P2-C3: 99.3
C1-P2-C4: 97.2
C3-P2-C4: 97.7
P2-C4-N5: 116.5
P2-C4-C6: 121.7
N5-C4-C6: 59.0
C4-N5-C6: 61.2
N5-C6-C7: 118.3
N5-C6-C4: 59.9
C7-C6-C4: 122.8
C6-C7-C8: 121.7
C6-C7-C12: 119.0
C8-C7-C12: 119.3
C7-C8-C9: 120.1

### CP(C)[C@H]1N[C@@H]1c1ccccc1

bond: length (Å)
C1-P2: 1.836
P2-C3: 1.836
P2-C4: 1.818
C4-N5: 1.474
N5-C6: 1.465
C6-C7: 1.484
C7:C8: 1.394
C8:C9: 1.391
C9:C10: 1.390
C10:C11: 1.392
C11:C12: 1.390
C6-C4: 1.492
C12:C7: 1.394

angle: value (degrees)
C1-P2-C3: 99.3
C1-P2-C4: 99.0
C3-P2-C4: 99.2
P2-C4-N5: 119.1
P2-C4-C6: 118.6
N5-C4-C6: 59.2
C4-N5-C6: 61.0
N5-C6-C7: 117.6
N5-C6-C4: 59.8
C7-C6-C4: 120.7
C6-C7-C8: 119.6
C6-C7-C12: 121.2
C8-C7-C12: 119.2
C7-C8-C9: 120.5